## Proton affinities of Cc1ccc(F)nc1 (computed, gas phase, 298.15 K, machine-learned potential, ±0.5 kcal/mol)

| ion formed | atom | proton affinity (kcal/mol) |
| --- | --- | --- |
| Cc1ccc(F)[nH+]c1 | N | 214.7 |